Calculated proton affinities (isolated molecules, 298.15 K, machine-learned potential, ±0.5 kcal/mol)

**CSCC(=O)OCO**

| ion formed | atom | proton affinity (kcal/mol) |
| --- | --- | --- |
| CSCC(=[OH+])OCO | O | 200.9 |
| C[SH+]CC(=O)OCO | S | 198.6 |
| CSCC(=O)[OH+]CO | O | 183.4 |

**C=CN1CCCC1=O**

| ion formed | atom | proton affinity (kcal/mol) |
| --- | --- | --- |
| C=CN1CCCC1=[OH+] | O | 213.1 |

**OCN1CCC(S)CC1**

| ion formed | atom | proton affinity (kcal/mol) |
| --- | --- | --- |
| OC[NH+]1CCC(S)CC1 | N | 226.0 |
| OCN1CCC([SH2+])CC1 | S | 194.6 |

**C=C=CC1CO1**

| ion formed | atom | proton affinity (kcal/mol) |
| --- | --- | --- |
| C=C=CC1C[OH+]1 | O | 192.2 |

**OB(O)CCl**

| ion formed | atom | proton affinity (kcal/mol) |
| --- | --- | --- |
| OB([OH2+])CCl | O | 176.8 |

**C#CCC(=O)CC#C**

| ion formed | atom | proton affinity (kcal/mol) |
| --- | --- | --- |
| C#CCC(=[OH+])CC#C | O | 195.8 |

**CCCC(=O)NCF**

| ion formed | atom | proton affinity (kcal/mol) |
| --- | --- | --- |
| CCCC(=[OH+])NCF | O | 206.5 |

**CCC(O)CNC(C)=O**

| ion formed | atom | proton affinity (kcal/mol) |
| --- | --- | --- |
| CCC(O)CNC(C)=[OH+] | O | 223.0 |

**CSC1OC1C**

| ion formed | atom | proton affinity (kcal/mol) |
| --- | --- | --- |
| C[SH+]C1OC1C | S | 195.4 |

**COCCOCC(=O)O**

| ion formed | atom | proton affinity (kcal/mol) |
| --- | --- | --- |
| C[OH+]CCOCC(=O)O | O | 213.7 |
| COCC[OH+]CC(=O)O | O | 200.7 |

**Fc1ncccc1S**

| ion formed | atom | proton affinity (kcal/mol) |
| --- | --- | --- |
| Fc1[nH+]cccc1S | N | 210.7 |
| Fc1ncccc1[SH2+] | S | 180.1 |